Bond lengths and angles, computed (gas phase, atoms numbered as in the SMILES, hydrogens last)

C#C[C@@H]1CC[C@H]2CCC[C@H]21:

bond    length (Å)
C1#C2   1.206
C2-C3   1.458
C3-C4   1.532
C4-C5   1.524
C5-C6   1.538
C6-C7   1.534
C7-C8   1.529
C8-C9   1.529
C9-C10  1.533
C10-C3  1.545
C10-C6  1.560

angle      value (degrees)
C1-C2-C3   178.9
C2-C3-C4   114.8
C2-C3-C10  113.5
C4-C3-C10  104.0
C3-C4-C5   101.9
C4-C5-C6   104.5
C5-C6-C7   114.3
C5-C6-C10  105.4
C7-C6-C10  105.4
C6-C7-C8   104.0
C7-C8-C9   102.6
C8-C9-C10  103.9
C9-C10-C3  113.5
C9-C10-C6  105.9

C#C[C@@H]1CC[C@H]2CCC[C@@]2(Oc2cccc3n[nH]nc23)CC1:

bond     length (Å)
C1#C2    1.206
C2-C3    1.465
C3-C4    1.531
C4-C5    1.525
C5-C6    1.529
C6-C7    1.551
C7-C8    1.531
C8-C9    1.523
C9-C10   1.527
C10-O11  1.466
O11-C12  1.364
C12:C13  1.374
C13:C14  1.425
C14:C15  1.369
C15:C16  1.411
C16:N17  1.349
N17:N18  1.319
N18:N19  1.319
N19:C20  1.348
C10-C21  1.519
C21-C22  1.528
C22-C3   1.533
C10-C6   1.547
C20:C12  1.421
C20:C16  1.416

angle       value (degrees)
C1-C2-C3    178.6
C2-C3-C4    109.4
C2-C3-C22   110.1
C4-C3-C22   113.7
C3-C4-C5    115.3
C4-C5-C6    115.8
C5-C6-C7    110.7
C5-C6-C10   115.8
C7-C6-C10   105.1
C6-C7-C8    106.7
C7-C8-C9    102.2
C8-C9-C10   103.5
C9-C10-O11  110.2
C9-C10-C21  112.7

C#C[C@@H]1CC[C@@H]2CCCC[C@@H]21:

bond     length (Å)
C1#C2    1.207
C2-C3    1.458
C3-C4    1.548
C4-C5    1.544
C5-C6    1.539
C6-C7    1.526
C7-C8    1.526
C8-C9    1.524
C9-C10   1.524
C10-C11  1.526
C11-C3   1.539
C11-C6   1.534

angle       value (degrees)
C1-C2-C3    179.2
C2-C3-C4    113.8
C2-C3-C11   115.0
C4-C3-C11   104.0
C3-C4-C5    105.3
C4-C5-C6    105.9
C5-C6-C7    115.3
C5-C6-C11   103.8
C7-C6-C11   113.8
C6-C7-C8    112.8
C7-C8-C9    110.8
C8-C9-C10   110.7
C9-C10-C11  111.2
C10-C11-C3  112.9

C#C[C@@H]1CC[C@@H]2CCCCC[C@@]23CN(P(C)C)S[C@H]3C1:

bond     length (Å)
C1#C2    1.206
C2-C3    1.466
C3-C4    1.528
C4-C5    1.523
C5-C6    1.541
C6-C7    1.543
C7-C8    1.527
C8-C9    1.526
C9-C10   1.525
C10-C11  1.530
C11-C12  1.546
C12-C13  1.531
C13-N14  1.459
N14-P15  1.712
P15-C16  1.827
P15-C17  1.839
N14-S18  1.755
S18-C19  1.826
C19-C20  1.532
C20-C3   1.535
C12-C6   1.551
C19-C12  1.557

angle        value (degrees)
C1-C2-C3     178.9
C2-C3-C4     110.9
C2-C3-C20    110.8
C4-C3-C20    113.0
C3-C4-C5     114.6
C4-C5-C6     115.6
C5-C6-C7     105.7
C5-C6-C12    114.5
C7-C6-C12    114.9
C6-C7-C8     120.6
C7-C8-C9     112.5
C8-C9-C10    116.1
C9-C10-C11   116.5
C10-C11-C12  116.8

C#C[C@@H]1CC[C@@H]2CCCCC[C@]23CN(P(C)C)S[C@@H]3C1:

bond     length (Å)
C1#C2    1.206
C2-C3    1.463
C3-C4    1.535
C4-C5    1.524
C5-C6    1.540
C6-C7    1.538
C7-C8    1.527
C8-C9    1.523
C9-C10   1.533
C10-C11  1.528
C11-C12  1.549
C12-C13  1.528
C13-N14  1.461
N14-P15  1.713
P15-C16  1.827
P15-C17  1.840
N14-S18  1.753
S18-C19  1.830
C19-C20  1.529
C20-C3   1.537
C12-C6   1.552
C19-C12  1.559

angle        value (degrees)
C1-C2-C3     178.8
C2-C3-C4     110.2
C2-C3-C20    111.4
C4-C3-C20    111.7
C3-C4-C5     113.3
C4-C5-C6     115.0
C5-C6-C7     107.3
C5-C6-C12    114.4
C7-C6-C12    114.5
C6-C7-C8     119.5
C7-C8-C9     113.8
C8-C9-C10    114.8
C9-C10-C11   117.2
C10-C11-C12  119.0

C#C[C@@H]1CC[C@H]2CCCCC[C@@]23CN(P(C)C)S[C@@H]3C1:

bond     length (Å)
C1#C2    1.206
C2-C3    1.465
C3-C4    1.536
C4-C5    1.533
C5-C6    1.536
C6-C7    1.535
C7-C8    1.539
C8-C9    1.528
C9-C10   1.529
C10-C11  1.527
C11-C12  1.537
C12-C13  1.530
C13-N14  1.473
N14-P15  1.713
P15-C16  1.826
P15-C17  1.839
N14-S18  1.757
S18-C19  1.810
C19-C20  1.523
C20-C3   1.535
C12-C6   1.554
C19-C12  1.546

angle        value (degrees)
C1-C2-C3     178.5
C2-C3-C4     109.4
C2-C3-C20    110.2
C4-C3-C20    114.4
C3-C4-C5     117.4
C4-C5-C6     114.6
C5-C6-C7     109.4
C5-C6-C12    115.9
C7-C6-C12    114.3
C6-C7-C8     117.4
C7-C8-C9     116.1
C8-C9-C10    114.1
C9-C10-C11   117.0
C10-C11-C12  116.2